## Conformers, computed (gas phase, atoms numbered as in the SMILES, hydrogens last, machine-learned potential, ±0.4 kJ/mol)

### c1ccc(OCc2ccncn2)c(CCC2CCCCCC2)c1

| conformer | shape | ΔE (kJ/mol) |
| --- | --- | --- |
| 1 | C3-C4-O5-C6 -6°; C4-O5-C6-C7 179°; O5-C6-C7-C8 -17°; C4-C13-C14-C15 -97°; C13-C14-C15-C16 64° | 0.0 |
| 2 | C3-C4-O5-C6 0°; C4-O5-C6-C7 179°; O5-C6-C7-C8 -2°; C4-C13-C14-C15 76°; C13-C14-C15-C16 61° | 0.1 |
| 3 | C3-C4-O5-C6 1°; C4-O5-C6-C7 73°; O5-C6-C7-C8 19°; C4-C13-C14-C15 -72°; C13-C14-C15-C16 -59° | 1.3 |
| 4 | C3-C4-O5-C6 3°; C4-O5-C6-C7 -76°; O5-C6-C7-C8 -11°; C4-C13-C14-C15 -79°; C13-C14-C15-C16 175° | 4.0 |
| 5 | C3-C4-O5-C6 1°; C4-O5-C6-C7 -76°; O5-C6-C7-C8 -14°; C4-C13-C14-C15 -78°; C13-C14-C15-C16 171° | 9.9 |

### c1ccc(OCc2ccnnc2)cc1

| conformer | shape | ΔE (kJ/mol) |
| --- | --- | --- |
| 1 | C3-C4-O5-C6 2°; C4-O5-C6-C7 -75°; O5-C6-C7-C8 -17° | 0.0 |
| 2 | C3-C4-O5-C6 -179°; C4-O5-C6-C7 179°; O5-C6-C7-C8 -3° | 0.9 |
| 3 | C3-C4-O5-C6 2°; C4-O5-C6-C7 -75°; O5-C6-C7-C8 160° | 2.8 |
| 4 | C3-C4-O5-C6 -179°; C4-O5-C6-C7 -179°; O5-C6-C7-C8 -133° | 4.2 |
| 5 | C3-C4-O5-C6 -109°; C4-O5-C6-C7 69°; O5-C6-C7-C8 -95° | 9.8 |

### c1ccc(OCc2ccnnc2)nc1

| conformer | shape | ΔE (kJ/mol) |
| --- | --- | --- |
| 1 | C3-C4-O5-C6 178°; C4-O5-C6-C7 -73°; O5-C6-C7-C8 -29° | 0.0 |
| 2 | C3-C4-O5-C6 177°; C4-O5-C6-C7 -75°; O5-C6-C7-C8 121° | 0.8 |
| 3 | C3-C4-O5-C6 -176°; C4-O5-C6-C7 80°; O5-C6-C7-C8 -105° | 1.2 |
| 4 | C3-C4-O5-C6 179°; C4-O5-C6-C7 179°; O5-C6-C7-C8 124° | 3.4 |

### c1ccc(OCc2cnc3ccccc3c2)cc1

| conformer | shape | ΔE (kJ/mol) |
| --- | --- | --- |
| 1 | C3-C4-O5-C6 -178°; C4-O5-C6-C7 -75°; O5-C6-C7-C8 162° | 0.0 |
| 2 | C3-C4-O5-C6 2°; C4-O5-C6-C7 -178°; O5-C6-C7-C8 -166° | 1.8 |
| 3 | C3-C4-O5-C6 4°; C4-O5-C6-C7 177°; O5-C6-C7-C8 -57° | 2.2 |
| 4 | C3-C4-O5-C6 2°; C4-O5-C6-C7 178°; O5-C6-C7-C8 73° | 2.3 |
| 5 | C3-C4-O5-C6 1°; C4-O5-C6-C7 72°; O5-C6-C7-C8 36° | 2.4 |